Calculated conformers (gas phase, atoms numbered as in the SMILES, hydrogens last, machine-learned potential, ±0.004 eV)

C=C(C)/C=C/C=C/C=C/c1cccs1:

conformer	shape	relative energy (eV)
1	C1-C2-C4-C5 -180°; C4-C5-C6-C7 -180°; C6-C7-C8-C9 -180°; C8-C9-C10-C11 180°	0.000
2	C1-C2-C4-C5 -180°; C4-C5-C6-C7 -180°; C6-C7-C8-C9 180°; C8-C9-C10-C11 -1°	0.047
3	C1-C2-C4-C5 -32°; C4-C5-C6-C7 179°; C6-C7-C8-C9 179°; C8-C9-C10-C11 177°	0.138
4	C1-C2-C4-C5 -180°; C4-C5-C6-C7 180°; C6-C7-C8-C9 -22°; C8-C9-C10-C11 177°	0.143
5	C1-C2-C4-C5 31°; C4-C5-C6-C7 -179°; C6-C7-C8-C9 -180°; C8-C9-C10-C11 4°	0.184

C=C(C)/C=C/C=C\C=C/c1cccs1:

conformer	shape	relative energy (eV)
1	C1-C2-C4-C5 -180°; C4-C5-C6-C7 -178°; C6-C7-C8-C9 -172°; C8-C9-C10-C11 32°	0.000
2	C1-C2-C4-C5 180°; C4-C5-C6-C7 -174°; C6-C7-C8-C9 52°; C8-C9-C10-C11 -163°	0.083
3	C1-C2-C4-C5 -180°; C4-C5-C6-C7 -179°; C6-C7-C8-C9 -180°; C8-C9-C10-C11 -95°	0.093
4	C1-C2-C4-C5 -179°; C4-C5-C6-C7 34°; C6-C7-C8-C9 -167°; C8-C9-C10-C11 28°	0.117
5	C1-C2-C4-C5 32°; C4-C5-C6-C7 -179°; C6-C7-C8-C9 -172°; C8-C9-C10-C11 32°	0.137

C=CCOC(=O)NCC#N:

conformer	shape	relative energy (eV)
1	C1-C2-C3-O4 117°; C2-C3-O4-C5 79°; C3-O4-C5-O6 2°; O4-C5-N7-C8 -169°; C5-N7-C8-C9 91°	0.000
2	C1-C2-C3-O4 124°; C2-C3-O4-C5 174°; C3-O4-C5-O6 0°; O4-C5-N7-C8 168°; C5-N7-C8-C9 -89°	0.012
3	C1-C2-C3-O4 123°; C2-C3-O4-C5 177°; C3-O4-C5-O6 0°; O4-C5-N7-C8 -168°; C5-N7-C8-C9 87°	0.013
4	C1-C2-C3-O4 -1°; C2-C3-O4-C5 179°; C3-O4-C5-O6 0°; O4-C5-N7-C8 -168°; C5-N7-C8-C9 87°	0.020

CC(=O)O[C@@H](CCC(=O)O)S(C)(=O)=O:

conformer	shape	relative energy (eV)
1	C1-C2-O4-C5 -172°; C2-O4-C5-C6 138°; O4-C5-C6-C7 -62°; C5-C6-C7-C8 72°; C6-C7-C8-O9 -120°	0.000
2	C1-C2-O4-C5 -175°; C2-O4-C5-C6 141°; O4-C5-C6-C7 -178°; C5-C6-C7-C8 61°; C6-C7-C8-O9 4°	0.014
3	C1-C2-O4-C5 -178°; C2-O4-C5-C6 145°; O4-C5-C6-C7 58°; C5-C6-C7-C8 -172°; C6-C7-C8-O9 2°	0.050
4	C1-C2-O4-C5 -177°; C2-O4-C5-C6 140°; O4-C5-C6-C7 -63°; C5-C6-C7-C8 78°; C6-C7-C8-O9 50°	0.071
5	C1-C2-O4-C5 172°; C2-O4-C5-C6 162°; O4-C5-C6-C7 -166°; C5-C6-C7-C8 61°; C6-C7-C8-O9 68°	0.086